Electron affinities of radicals, calculated (gas phase, 298.15 K, machine-learned potential, ±0.5 kcal/mol)

radical                           anion                              electron affinity (kcal/mol)
O=[N+]([O-])CC(O)C[S]             O=[N+]([O-])CC(O)C[S-]             68.0
[O]C(C[N+](=O)[O-])C[N+](=O)[O-]  O=[N+]([O-])CC([O-])C[N+](=O)[O-]  79.3
[O]C(CF)CN[N+](=O)[O-]            O=[N+]([O-])NCC([O-])CF            77.8
[O]C(CCl)CO[N+](=O)[O-]           O=[N+]([O-])OCC([O-])CCl           70.2
[O]C(CO[N+](=O)[O-])Cc1ccccc1     O=[N+]([O-])OCC([O-])Cc1ccccc1     65.6
[O]C(CBr)CBr                      [O-]C(CBr)CBr                      67.2
[O]C(CBr)Cc1ccccc1                [O-]C(CBr)Cc1ccccc1                63.2
[O]C(CC(F)(F)F)CC(F)(F)F          [O-]C(CC(F)(F)F)CC(F)(F)F          65.6
[O]C(CC1CC1)CC(F)(F)F             [O-]C(CC1CC1)CC(F)(F)F             56.7
[O]C(CCc1ccccc1)CC1CC1            [O-]C(CCc1ccccc1)CC1CC1            51.6
[O]C(CCc1ccccc1)CCc1ccccc1        [O-]C(CCc1ccccc1)CCc1ccccc1        52.4
[O]C(CCl)CC(F)(F)F                [O-]C(CCl)CC(F)(F)F                66.8